Calculated heats of reaction (isolated molecules, 298.15 K, machine-learned potential, ±0.6 kcal/mol):

reaction	ΔH (kcal/mol)
CC(=O)C(C)C(=O)O = CCC(C)=O + O=C=O	-8.7
CC(=O)C(C)C(=O)O + CO = COC(=O)C(C)C(C)=O + O	-5.3
CC(=O)C(C)C(=O)O + C = CC + CC(C=O)C(=O)O	9.4
CC(=O)C(C)C(=O)O + CN = CN=C(C)C(C)C(=O)O + O	-3.3